# Proton affinities of NC(=S)NCCl (calculated, isolated molecules, 298.15 K, from a machine-learned potential, ±1.8 kJ/mol)

ion formed: atom; proton affinity (kJ/mol)
- NC(=[SH+])NCCl: S; 890